Proton affinities, computed (gas phase, 298.15 K, ±0.6 kcal/mol)

O=C(O)C1CCCC1=O:

{"ion_formed": "O=C(O)C1CCCC1=[OH+]", "atom": "O", "proton_affinity_kcal_per_mol": 203.2}
{"ion_formed": "O=C1CCCC1C(O)=[OH+]", "atom": "O", "proton_affinity_kcal_per_mol": 202.6}

O=C(O)CC1CCC(c2ccco2)C1=O:

{"ion_formed": "O=C(O)CC1CCC(c2ccco2)C1=[OH+]", "atom": "O", "proton_affinity_kcal_per_mol": 213.0}

O=C(O)CC1CCC(c2ccncc2)C1=O:

{"ion_formed": "O=C(O)CC1CCC(c2cc[nH+]cc2)C1=O", "atom": "N", "proton_affinity_kcal_per_mol": 232.0}
{"ion_formed": "O=C(O)CC1CCC(c2ccncc2)C1=[OH+]", "atom": "O", "proton_affinity_kcal_per_mol": 209.6}

O=C1C(Br)CCC1c1ccccc1:

{"ion_formed": "[OH+]=C1C(Br)CCC1c1ccccc1", "atom": "O", "proton_affinity_kcal_per_mol": 200.3}